Conformers, calculated (gas phase, atoms numbered as in the SMILES, hydrogens last, from a machine-learned potential, ±0.1 kcal/mol)

**CC(=O)N[C@@]1(/C=N/c2ccccc2)OC[C@@H]2C[C@@H](C(C)C)C[C@@H]2S1**

conformer: shape | ΔE (kcal/mol)
1: C1-C2-N4-C5 -179°; C2-N4-C5-C6 175°; N4-C5-C6-N7 -14°; C6-N7-C8-C9 136°; C17-C18-C19-C20 176°; hydrogen bond N4-H···N7 2.13 Å | 0.00
2: C1-C2-N4-C5 -180°; C2-N4-C5-C6 176°; N4-C5-C6-N7 -12°; C6-N7-C8-C9 138°; C17-C18-C19-C20 178°; hydrogen bond N4-H···N7 2.12 Å | 0.02
3: C1-C2-N4-C5 -176°; C2-N4-C5-C6 176°; N4-C5-C6-N7 -12°; C6-N7-C8-C9 138°; C17-C18-C19-C20 -171°; hydrogen bond N4-H···N7 2.12 Å | 2.52
4: C1-C2-N4-C5 175°; C2-N4-C5-C6 56°; N4-C5-C6-N7 114°; C6-N7-C8-C9 -45°; C17-C18-C19-C20 178° | 2.82
5: C1-C2-N4-C5 176°; C2-N4-C5-C6 48°; N4-C5-C6-N7 101°; C6-N7-C8-C9 -142°; C17-C18-C19-C20 177° | 2.87

**CC(=O)N[C@H]1CC[C@H](OC(C)=O)CC1**

1: C1-C2-N4-C5 -176°; C2-N4-C5-C6 77°; C7-C8-O9-C10 158°; C8-O9-C10-C11 -180°; N4 on C5 equatorial; O9 on C8 equatorial | 0.00
2: C1-C2-N4-C5 -177°; C2-N4-C5-C6 160°; C7-C8-O9-C10 81°; C8-O9-C10-C11 179°; N4 on C5 axial; O9 on C8 axial | 1.16
3: C1-C2-N4-C5 -178°; C2-N4-C5-C6 -63°; C7-C8-O9-C10 158°; C8-O9-C10-C11 180°; N4 on C5 equatorial; O9 on C8 equatorial | 1.85
4: C1-C2-N4-C5 12°; C2-N4-C5-C6 85°; C7-C8-O9-C10 81°; C8-O9-C10-C11 -180°; N4 on C5 equatorial; O9 on C8 equatorial | 2.86
5: C1-C2-N4-C5 -179°; C2-N4-C5-C6 81°; C7-C8-O9-C10 -64°; C8-O9-C10-C11 179°; N4 on C5 equatorial; O9 on C8 equatorial | 3.11

**O=CCSC(=O)CC=O**

1: O1-C2-C3-S4 126°; C2-C3-S4-C5 86°; C3-S4-C5-O6 0°; S4-C5-C7-C8 122°; C5-C7-C8-O9 -136° | 0.00
2: O1-C2-C3-S4 5°; C2-C3-S4-C5 71°; C3-S4-C5-O6 2°; S4-C5-C7-C8 116°; C5-C7-C8-O9 -142° | 0.25
3: O1-C2-C3-S4 130°; C2-C3-S4-C5 83°; C3-S4-C5-O6 5°; S4-C5-C7-C8 93°; C5-C7-C8-O9 0° | 0.59
4: O1-C2-C3-S4 125°; C2-C3-S4-C5 85°; C3-S4-C5-O6 0°; S4-C5-C7-C8 -175°; C5-C7-C8-O9 133° | 0.84

**CC#CC/C(=N/C)c1cccs1**

1: C3-C4-C5-N6 121°; C4-C5-C8-C9 138° | 0.00
2: C3-C4-C5-N6 121°; C4-C5-C8-C9 138° | 0.00
3: C3-C4-C5-N6 -109°; C4-C5-C8-C9 133° | 0.12
4: C3-C4-C5-N6 109°; C4-C5-C8-C9 -133° | 0.18
5: C3-C4-C5-N6 -121°; C4-C5-C8-C9 63° | 0.76

**C[C@@H]1CC[C@H](c2ccccc2)C1**

conformer: shape; ΔE (kcal/mol)
1: C4-C5-C6-C7 121°; 0.00
2: C4-C5-C6-C7 123°; 0.43
3: C4-C5-C6-C7 -135°; 0.75

**O=CCOC(=O)NCCO**

conformer: shape | ΔE (kcal/mol)
1: O1-C2-C3-O4 0°; C2-C3-O4-C5 73°; C3-O4-C5-O6 11°; O4-C5-N7-C8 166°; C5-N7-C8-C9 -80° | 0.00
2: O1-C2-C3-O4 -4°; C2-C3-O4-C5 -71°; C3-O4-C5-O6 -14°; O4-C5-N7-C8 -12°; C5-N7-C8-C9 -86°; hydrogen bond O10-H···O1 2.04 Å | 0.27
3: O1-C2-C3-O4 0°; C2-C3-O4-C5 74°; C3-O4-C5-O6 10°; O4-C5-N7-C8 172°; C5-N7-C8-C9 85° | 0.78
4: O1-C2-C3-O4 1°; C2-C3-O4-C5 74°; C3-O4-C5-O6 10°; O4-C5-N7-C8 171°; C5-N7-C8-C9 171° | 1.03